**Bonds broken and formed (computed, isolated molecules, 298.15 K, bond dissociation enthalpies in kcal/mol, machine-learned potential, ±0.6 kcal/mol)**

C=C(COC=CC=O)Cc1ccccc1 + [H][H] -> C=CCOC=CC=O + Cc1ccccc1: ΔH -5.2 kcal/mol
  broken: C-C in C=C(COC=CC=O)Cc1ccccc1 90.2, H-H in [H][H] 104.1
  formed: C-H in C=CCOC=CC=O 110.0, C-H in Cc1ccccc1 89.5